## Conformers, calculated (gas phase, atoms numbered as in the SMILES, hydrogens last, machine-learned potential, ±0.004 eV)

### C[Si@@]([C@@H]1CCCc2nn[nH]c21)([C@H](O)[N+](=O)[O-])[C@@H](F)Cl

conformer  shape                                                                                                                                                                         energy above the lowest (eV)
1          C1-Si2-C3-C4 -36°; C1-Si2-C12-O13 173°; Si2-C12-O13-H32 -129°; Si2-C12-N14-O15 121°; C1-Si2-C17-F18 -65°; hydrogen bond N10-H···O13 2.01 Å; hydrogen bond O13-H···O15 1.89 Å  0.000
2          C1-Si2-C3-C4 -22°; C1-Si2-C12-O13 -51°; Si2-C12-O13-H32 -166°; Si2-C12-N14-O15 131°; C1-Si2-C17-F18 -56°; hydrogen bond N10-H···O16 2.02 Å                                    0.003
3          C1-Si2-C3-C4 75°; C1-Si2-C12-O13 86°; Si2-C12-O13-H32 -160°; Si2-C12-N14-O15 136°; C1-Si2-C17-F18 56°                                                                         0.028
4          C1-Si2-C3-C4 -140°; C1-Si2-C12-O13 -42°; Si2-C12-O13-H32 -164°; Si2-C12-N14-O15 -43°; C1-Si2-C17-F18 -63°; hydrogen bond N10-H···O13 2.26 Å                                   0.030
5          C1-Si2-C3-C4 -45°; C1-Si2-C12-O13 -150°; Si2-C12-O13-H32 -162°; Si2-C12-N14-O15 -38°; C1-Si2-C17-F18 79°; hydrogen bond N10-H···O13 2.07 Å                                    0.046

### C[Si@@]([C@H](F)Cl)([C@@H]1CCCc2nn[nH]c21)[C@H](O)[N+](=O)[O-]

conformer  shape                                                                                                                                     energy above the lowest (eV)
1          C1-Si2-C3-F4 57°; C1-Si2-C6-C7 -136°; C1-Si2-C15-O16 -43°; Si2-C15-O16-H33 -166°; Si2-C15-N17-O18 -41°; hydrogen bond N13-H···O16 2.22 Å  0.000
2          C1-Si2-C3-F4 66°; C1-Si2-C6-C7 78°; C1-Si2-C15-O16 177°; Si2-C15-O16-H33 -142°; Si2-C15-N17-O18 124°; hydrogen bond O16-H···O18 1.99 Å    0.001
3          C1-Si2-C3-F4 -179°; C1-Si2-C6-C7 83°; C1-Si2-C15-O16 -178°; Si2-C15-O16-H33 -55°; Si2-C15-N17-O18 96°                                     0.005
4          C1-Si2-C3-F4 179°; C1-Si2-C6-C7 -81°; C1-Si2-C15-O16 70°; Si2-C15-O16-H33 -169°; Si2-C15-N17-O18 -52°; hydrogen bond N13-H···O18 2.16 Å   0.005
5          C1-Si2-C3-F4 -49°; C1-Si2-C6-C7 -50°; C1-Si2-C15-O16 179°; Si2-C15-O16-H33 -70°; Si2-C15-N17-O18 104°; hydrogen bond N13-H···O16 2.04 Å   0.063

### C[Si@@]([C@H](F)Cl)([C@H](O)[N+](=O)[O-])[C@H]1CCCc2nn[nH]c21

conformer  shape                                                                                                                                                             energy above the lowest (eV)
1          C1-Si2-C3-F4 -55°; C1-Si2-C6-O7 81°; Si2-C6-O7-H25 -141°; Si2-C6-N8-O9 128°; C1-Si2-C11-C12 75°; hydrogen bond O7-H···O9 1.99 Å; hydrogen bond N18-H···O7 2.07 Å  0.000
2          C1-Si2-C3-F4 -73°; C1-Si2-C6-O7 68°; Si2-C6-O7-H25 -155°; Si2-C6-N8-O9 -45°; C1-Si2-C11-C12 -90°                                                                  0.007
3          C1-Si2-C3-F4 -56°; C1-Si2-C6-O7 -59°; Si2-C6-O7-H25 -149°; Si2-C6-N8-O9 -55°; C1-Si2-C11-C12 -69°; hydrogen bond O7-H···O10 2.03 Å                                0.017
4          C1-Si2-C3-F4 60°; C1-Si2-C6-O7 -54°; Si2-C6-O7-H25 -51°; Si2-C6-N8-O9 -78°; C1-Si2-C11-C12 30°; hydrogen bond N18-H···O9 2.03 Å                                   0.019
5          C1-Si2-C3-F4 53°; C1-Si2-C6-O7 -160°; Si2-C6-O7-H25 -163°; Si2-C6-N8-O9 133°; C1-Si2-C11-C12 173°                                                                 0.098

### C[Si](C)([C@@H]1[C@H](NC(=O)c2ccon2)NCC[C@H]1S(N)(=O)=O)[C@@H](N)S

conformer  shape                                                                                                                                                                                                                     energy above the lowest (eV)
1          C1-Si2-C4-C5 -34°; C4-C5-N6-C7 169°; C5-N6-C7-O8 3°; N6-C7-C9-C10 179°; C16-C17-S18-N19 -49°; Si2 on C4 equatorial; N6 on C5 axial; S18 on C17 equatorial; hydrogen bond N23-H···O21 2.29 Å                               0.000
2          C1-Si2-C4-C5 169°; C4-C5-N6-C7 81°; C5-N6-C7-O8 4°; N6-C7-C9-C10 -179°; C16-C17-S18-N19 -178°; Si2 on C4 axial; N6 on C5 equatorial; S18 on C17 axial; hydrogen bond N6-H···N23 2.26 Å; hydrogen bond N23-H···N14 2.08 Å  0.013
3          C1-Si2-C4-C5 -147°; C4-C5-N6-C7 153°; C5-N6-C7-O8 -1°; N6-C7-C9-C10 178°; C16-C17-S18-N19 73°; Si2 on C4 equatorial; N6 on C5 axial; S18 on C17 equatorial                                                                0.035
4          C1-Si2-C4-C5 74°; C4-C5-N6-C7 110°; C5-N6-C7-O8 4°; N6-C7-C9-C10 -171°; C16-C17-S18-N19 -63°; Si2 on C4 axial; N6 on C5 equatorial; S18 on C17 axial; hydrogen bond N6-H···N23 1.92 Å                                     0.048
5          C1-Si2-C4-C5 170°; C4-C5-N6-C7 90°; C5-N6-C7-O8 8°; N6-C7-C9-C10 -177°; C16-C17-S18-N19 74°; Si2 on C4 axial; N6 on C5 equatorial; S18 on C17 axial                                                                       0.145

### C[Si](C)(C)C#C[C@@](O)(Cc1ccc(O)s1)OC(F)(F)F

conformer  shape                                                                                              energy above the lowest (eV)
1          C6-C7-O8-H30 -47°; C6-C7-C9-C10 55°; C7-C9-C10-C11 82°; C12-C13-O14-H35 1°; C6-C7-O16-C17 44°      0.000
2          C6-C7-O8-H30 -48°; C6-C7-C9-C10 51°; C7-C9-C10-C11 -104°; C12-C13-O14-H35 1°; C6-C7-O16-C17 44°    0.003
3          C6-C7-O8-H30 164°; C6-C7-C9-C10 -172°; C7-C9-C10-C11 96°; C12-C13-O14-H35 -3°; C6-C7-O16-C17 81°   0.009
4          C6-C7-O8-H30 -41°; C6-C7-C9-C10 -52°; C7-C9-C10-C11 114°; C12-C13-O14-H35 162°; C6-C7-O16-C17 46°  0.011
5          C6-C7-O8-H30 -47°; C6-C7-C9-C10 51°; C7-C9-C10-C11 75°; C12-C13-O14-H35 171°; C6-C7-O16-C17 44°    0.020

### C[Si](C)(C)C#C[C@@H]1NC[C@@H]2CC[C@@H](OCCC(=O)O)[C@H]21

conformer  shape                                                                                                          energy above the lowest (eV)
1          C12-C13-O14-C15 -159°; C13-O14-C15-C16 -178°; O14-C15-C16-C17 69°; C15-C16-C17-O18 30°; C16-C17-O19-H44 -178°  0.000
2          C12-C13-O14-C15 -159°; C13-O14-C15-C16 -179°; O14-C15-C16-C17 69°; C15-C16-C17-O18 28°; C16-C17-O19-H44 -178°  0.000
3          C12-C13-O14-C15 -157°; C13-O14-C15-C16 178°; O14-C15-C16-C17 -68°; C15-C16-C17-O18 -34°; C16-C17-O19-H44 178°  0.028
4          C12-C13-O14-C15 -81°; C13-O14-C15-C16 179°; O14-C15-C16-C17 178°; C15-C16-C17-O18 0°; C16-C17-O19-H44 180°     0.047
5          C12-C13-O14-C15 -79°; C13-O14-C15-C16 172°; O14-C15-C16-C17 -59°; C15-C16-C17-O18 133°; C16-C17-O19-H44 -179°  0.050